Relaxed molecules: computed positions (Å); atoms in no particular order

atom x y z
O1 -0.305 -0.542 0.424
H2 -1.489 0.912 -1.447
O3 -1.584 1.173 1.137
C4 -1.259 0.023 1.192
H5 2.880 1.369 -0.207
H6 -2.120 -1.898 1.522
F7 0.103 1.454 -2.515
Cl8 -3.186 -0.461 3.048
C9 -1.813 -1.039 2.113
C10 2.852 0.369 -0.619
H11 0.511 1.321 0.008
C12 -0.493 0.555 -1.698
F13 -0.612 -0.611 -2.383
H14 -1.030 -1.352 2.797
C15 0.385 0.351 -0.472
H16 3.793 -0.090 -0.882
C17 1.699 -0.270 -0.802
H18 1.670 -1.267 -1.218

Bonds of each atom but hydrogen, with their lengths:
O1: C4 1.349, C15 1.441
O3: C4 1.196
C4: O1 1.349, O3 1.196, C9 1.511
F7: C12 1.353
Cl8: C9 1.759
C9: C4 1.511, H6 1.087, Cl8 1.759, H14 1.086
C10: H5 1.082, H16 1.080, C17 1.331
C12: H2 1.087, F7 1.353, F13 1.358, C15 1.522
F13: C12 1.358
C15: O1 1.441, H11 1.090, C12 1.522, C17 1.490
C17: C10 1.331, C15 1.490, H18 1.081

Double bonds: O3=C4, C10=C17

C15 [C@H]: H11, O1, C12 anticlockwise seen from C17

SMILES: C=C[C@H](OC(=O)CCl)C(F)F

Atoms in the order of the SMILES: C10, C17, C15, O1, C4, O3, C9, Cl8, C12, F13, F7

atom x y z
C1 -0.796 0.806 0.656
H2 1.673 1.538 0.048
H3 3.102 -1.941 -1.033
O4 3.099 0.618 -2.067
C5 0.332 -0.081 0.604
S6 1.892 -0.020 -1.639
C7 -3.252 1.142 1.241
H8 1.333 -2.236 -1.068
H9 -4.010 0.685 0.610
C10 1.640 0.450 0.071
H11 -1.303 -1.354 1.431
H12 -3.593 1.104 2.273
Cl13 -3.094 2.837 0.771
O14 -2.174 -0.891 1.546
H15 2.477 0.061 0.647
C16 2.173 -1.758 -1.564
O17 0.661 0.215 -2.332
C18 -1.987 0.349 1.125
H19 -0.708 1.822 0.313
H20 2.253 -2.081 -2.600
O21 0.279 -1.265 0.967

Bonds of each atom but hydrogen, with their lengths:
C1: C5 1.436, C18 1.359, H19 1.076
O4: S6 1.431
C5: C1 1.436, C10 1.509, O21 1.240
S6: O4 1.431, C10 1.791, C16 1.762, O17 1.432
C7: H9 1.087, H12 1.088, Cl13 1.766, C18 1.498
C10: H2 1.089, C5 1.509, S6 1.791, H15 1.088
Cl13: C7 1.766
O14: H11 0.993, C18 1.323
C16: H3 1.086, S6 1.762, H8 1.086, H20 1.088
O17: S6 1.432
C18: C1 1.359, C7 1.498, O14 1.323
O21: C5 1.240

Double bonds: C1=C18, O4=S6, C5=O21, S6=O17

C1=C18 Z: C5 and O14 on the same side

SMILES: CS(=O)(=O)CC(=O)/C=C(\O)CCl

Atoms in the order of the SMILES: C16, S6, O17, O4, C10, C5, O21, C1, C18, O14, C7, Cl13